Conformers, computed (isolated molecules, atoms numbered as in the SMILES, hydrogens last, machine-learned potential, ±0.1 kcal/mol):

N[C@H]([C@H]1CCCNC1)[N+](=O)[O-]:

conformer,shape,energy above the lowest (kcal/mol)
1,H12-N1-C2-C3 65°; N1-C2-C3-C4 -56°; N1-C2-N9-O10 19°; C2 on C3 equatorial,0.00
2,H12-N1-C2-C3 62°; N1-C2-C3-C4 64°; N1-C2-N9-O10 47°; C2 on C3 equatorial,0.34
3,H12-N1-C2-C3 -84°; N1-C2-C3-C4 64°; N1-C2-N9-O10 -126°; C2 on C3 equatorial,3.94
4,H12-N1-C2-C3 -77°; N1-C2-C3-C4 -58°; N1-C2-N9-O10 -153°; C2 on C3 equatorial,4.49
5,H12-N1-C2-C3 -67°; N1-C2-C3-C4 176°; N1-C2-N9-O10 -138°; C2 on C3 equatorial,5.34

N[C@H]([C@H]1COC[C@H](C(=O)O)C1)C(F)(F)F:

conformer,shape,energy above the lowest (kcal/mol)
1,H16-N1-C2-C3 -167°; N1-C2-C3-C4 -57°; C6-C7-C8-O9 -128°; C7-C8-O10-H25 180°; N1-C2-C12-F13 -61°; C2 on C3 equatorial; C8 on C7 axial,0.00
2,H16-N1-C2-C3 61°; N1-C2-C3-C4 61°; C6-C7-C8-O9 -125°; C7-C8-O10-H25 180°; N1-C2-C12-F13 -166°; C2 on C3 equatorial; C8 on C7 axial,0.19
3,H16-N1-C2-C3 67°; N1-C2-C3-C4 68°; C6-C7-C8-O9 -107°; C7-C8-O10-H25 -178°; N1-C2-C12-F13 -48°; C2 on C3 axial; C8 on C7 equatorial,0.27
4,H16-N1-C2-C3 -164°; N1-C2-C3-C4 -55°; C6-C7-C8-O9 153°; C7-C8-O10-H25 -2°; N1-C2-C12-F13 58°; C2 on C3 equatorial; C8 on C7 axial; hydrogen bond O10-H···O5 1.83 Å,1.83
5,H16-N1-C2-C3 -61°; N1-C2-C3-C4 -54°; C6-C7-C8-O9 -128°; C7-C8-O10-H25 179°; N1-C2-C12-F13 -179°; C2 on C3 equatorial; C8 on C7 axial,2.19

N[C@H]([C@@H]1COC[C@H](C(=O)O)C1)C(F)(F)F:

conformer,shape,energy above the lowest (kcal/mol)
1,H16-N1-C2-C3 73°; N1-C2-C3-C4 71°; C6-C7-C8-O9 -11°; C7-C8-O10-H25 179°; N1-C2-C12-F13 -59°; C2 on C3 equatorial; C8 on C7 equatorial,0.00
2,H16-N1-C2-C3 65°; N1-C2-C3-C4 -173°; C6-C7-C8-O9 -104°; C7-C8-O10-H25 -178°; N1-C2-C12-F13 71°; C2 on C3 equatorial; C8 on C7 equatorial,0.48
3,H16-N1-C2-C3 -177°; N1-C2-C3-C4 -176°; C6-C7-C8-O9 -16°; C7-C8-O10-H25 178°; N1-C2-C12-F13 -167°; C2 on C3 equatorial; C8 on C7 equatorial,0.50
4,H16-N1-C2-C3 -180°; N1-C2-C3-C4 -176°; C6-C7-C8-O9 -109°; C7-C8-O10-H25 -179°; N1-C2-C12-F13 -165°; C2 on C3 equatorial; C8 on C7 equatorial,1.90
5,H16-N1-C2-C3 -55°; N1-C2-C3-C4 77°; C6-C7-C8-O9 -13°; C7-C8-O10-H25 179°; N1-C2-C12-F13 -58°; C2 on C3 equatorial; C8 on C7 equatorial,2.20

N[C@H](/C=C(/O)C1CCNCC1)C[C@H](CCS(N)(=O)=O)C1CCCC1:

conformer,shape,energy above the lowest (kcal/mol)
1,H25-N1-C2-C3 180°; N1-C2-C3-C4 118°; C3-C4-O5-H29 2°; C3-C4-C6-C7 -120°; N1-C2-C12-C13 -172°; C4 on C6 axial,0.00
2,H25-N1-C2-C3 -172°; N1-C2-C3-C4 107°; C3-C4-O5-H29 -21°; C3-C4-C6-C7 -120°; N1-C2-C12-C13 -170°; hydrogen bond O5-H···O18 1.97 Å,0.34
3,H25-N1-C2-C3 66°; N1-C2-C3-C4 115°; C3-C4-O5-H29 1°; C3-C4-C6-C7 -105°; N1-C2-C12-C13 -144°; C4 on C6 axial,0.62
4,H25-N1-C2-C3 46°; N1-C2-C3-C4 90°; C3-C4-O5-H29 -18°; C3-C4-C6-C7 -135°; N1-C2-C12-C13 -163°; hydrogen bond O5-H···O19 1.99 Å,1.48
5,H25-N1-C2-C3 165°; N1-C2-C3-C4 100°; C3-C4-O5-H29 169°; C3-C4-C6-C7 -146°; N1-C2-C12-C13 -172°; C4 on C6 axial,4.49

N[C@H](/C=C(/O)C1CCNCC1)C[C@@H](CCS(N)(=O)=O)C1CCCC1:

conformer,shape,energy above the lowest (kcal/mol)
1,H25-N1-C2-C3 168°; N1-C2-C3-C4 77°; C3-C4-O5-H29 -9°; C3-C4-C6-C7 -115°; N1-C2-C12-C13 -161°; C4 on C6 axial; hydrogen bond O5-H···O18 2.03 Å,0.00
2,H25-N1-C2-C3 54°; N1-C2-C3-C4 130°; C3-C4-O5-H29 -171°; C3-C4-C6-C7 104°; N1-C2-C12-C13 -64°; hydrogen bond O5-H···N9 1.78 Å,1.51
3,H25-N1-C2-C3 -50°; N1-C2-C3-C4 -52°; C3-C4-O5-H29 -178°; C3-C4-C6-C7 120°; N1-C2-C12-C13 -58°; C4 on C6 equatorial,4.08
4,H25-N1-C2-C3 63°; N1-C2-C3-C4 128°; C3-C4-O5-H29 -1°; C3-C4-C6-C7 101°; N1-C2-C12-C13 -58°,8.00
5,H25-N1-C2-C3 166°; N1-C2-C3-C4 89°; C3-C4-O5-H29 -11°; C3-C4-C6-C7 123°; N1-C2-C12-C13 -169°,8.28

N[C@H](/C=C(\O)C1CCNCC1)C[C@@H](CCS(N)(=O)=O)C1CCCC1:

conformer,shape,energy above the lowest (kcal/mol)
1,H25-N1-C2-C3 -177°; N1-C2-C3-C4 120°; C3-C4-O5-H29 -6°; C3-C4-C6-C7 5°; N1-C2-C12-C13 175°; C4 on C6 equatorial,0.00
2,H25-N1-C2-C3 -172°; N1-C2-C3-C4 33°; C3-C4-O5-H29 -9°; C3-C4-C6-C7 117°; N1-C2-C12-C13 58°; C4 on C6 equatorial; hydrogen bond O5-H···N1 1.82 Å,0.33
3,H25-N1-C2-C3 61°; N1-C2-C3-C4 129°; C3-C4-O5-H29 -175°; C3-C4-C6-C7 119°; N1-C2-C12-C13 -62°; C4 on C6 equatorial,2.09
4,H25-N1-C2-C3 72°; N1-C2-C3-C4 35°; C3-C4-O5-H29 -12°; C3-C4-C6-C7 114°; N1-C2-C12-C13 -160°; hydrogen bond O5-H···N1 1.80 Å,3.86
5,H25-N1-C2-C3 -54°; N1-C2-C3-C4 116°; C3-C4-O5-H29 2°; C3-C4-C6-C7 10°; N1-C2-C12-C13 -93°; C4 on C6 equatorial,5.51